Conformers (computed, isolated molecules, atoms numbered as in the SMILES, hydrogens last, from a machine-learned potential, ±0.4 kJ/mol)

C#CC/C=C/CO[C@@H](C=C)C(C)(C)C:

| conformer | shape | energy above the lowest (kJ/mol) |
| --- | --- | --- |
| 1 | C2-C3-C4-C5 -1°; C4-C5-C6-O7 -123°; C5-C6-O7-C8 71°; C6-O7-C8-C9 73°; O7-C8-C9-C10 -122° | 0.0 |
| 2 | C2-C3-C4-C5 -121°; C4-C5-C6-O7 -122°; C5-C6-O7-C8 65°; C6-O7-C8-C9 68°; O7-C8-C9-C10 -122° | 0.6 |
| 3 | C2-C3-C4-C5 0°; C4-C5-C6-O7 3°; C5-C6-O7-C8 -173°; C6-O7-C8-C9 81°; O7-C8-C9-C10 14° | 1.7 |
| 4 | C2-C3-C4-C5 0°; C4-C5-C6-O7 -121°; C5-C6-O7-C8 -175°; C6-O7-C8-C9 74°; O7-C8-C9-C10 -122° | 3.5 |
| 5 | C2-C3-C4-C5 124°; C4-C5-C6-O7 1°; C5-C6-O7-C8 -179°; C6-O7-C8-C9 73°; O7-C8-C9-C10 -123° | 4.3 |

C/C(=C\C(N)=O)c1ccncc1:

| conformer | shape | energy above the lowest (kJ/mol) |
| --- | --- | --- |
| 1 | C2-C3-C4-N5 178°; C3-C4-N5-H17 176°; C1-C2-C7-C8 33° | 0.0 |
| 2 | C2-C3-C4-N5 -43°; C3-C4-N5-H17 -18°; C1-C2-C7-C8 -147° | 8.0 |

C=C[C@@H]1S[C@@H](OC)N[C@@H]2[C@@H](SC)CCS[C@@]12O:

| conformer | shape | energy above the lowest (kJ/mol) |
| --- | --- | --- |
| 1 | C1-C2-C3-S4 -105°; S4-C5-O6-C7 -68°; C9-C10-S11-C12 -155°; S15-C16-O17-H36 -169°; C2 on C3 equatorial; O6 on C5 axial; C10 on C9 equatorial; S15 on C16 equatorial; O17 on C16 axial; N8 on C9 equatorial; S11 on C10 equatorial; O17 on C16 axial; C3 on C16 equatorial; hydrogen bond O17-H···N8 2.23 Å | 0.0 |
| 2 | C1-C2-C3-S4 33°; S4-C5-O6-C7 -67°; C9-C10-S11-C12 55°; S15-C16-O17-H36 -167°; C2 on C3 equatorial; O6 on C5 axial; C10 on C9 equatorial; S15 on C16 equatorial; O17 on C16 axial; N8 on C9 equatorial; S11 on C10 equatorial; O17 on C16 axial; C3 on C16 equatorial; hydrogen bond O17-H···N8 2.24 Å | 2.8 |
| 3 | C1-C2-C3-S4 95°; S4-C5-O6-C7 -68°; C9-C10-S11-C12 55°; S15-C16-O17-H36 -169°; C2 on C3 equatorial; O6 on C5 axial; C10 on C9 equatorial; S15 on C16 equatorial; O17 on C16 axial; N8 on C9 equatorial; S11 on C10 equatorial; O17 on C16 axial; C3 on C16 equatorial; hydrogen bond O17-H···N8 2.26 Å | 3.9 |
| 4 | C1-C2-C3-S4 27°; S4-C5-O6-C7 -69°; C9-C10-S11-C12 -151°; S15-C16-O17-H36 72°; C2 on C3 equatorial; O6 on C5 axial; C10 on C9 equatorial; S15 on C16 equatorial; O17 on C16 axial; N8 on C9 equatorial; S11 on C10 equatorial; O17 on C16 axial; C3 on C16 equatorial | 16.4 |
| 5 | C1-C2-C3-S4 -114°; S4-C5-O6-C7 -69°; C9-C10-S11-C12 -104°; S15-C16-O17-H36 49°; C2 on C3 equatorial; O6 on C5 axial; C10 on C9 equatorial; S15 on C16 equatorial; O17 on C16 axial; N8 on C9 equatorial; S11 on C10 equatorial; O17 on C16 axial; C3 on C16 equatorial | 19.8 |